**Tautomeric equilibria (computed, isolated molecules, 298.15 K, ±1.7 kJ/mol)**

tautomer A: tautomer B; ΔH (A to B) (kJ/mol); ΔG (A to B) (kJ/mol)
- Cc1nsc(CCO)n1: CC1=NSC(=CCO)N1; 81; 79
- Cc1nsc(CCO)n1: CC1=NC(=CCO)SN1; 116; 111
- Cc1scnc1C=NO: Cc1scnc1CN=O; 74; 72
- Clc1cnn[nH]1: Clc1cn[nH]n1; -21; -21
- Clc1cnn[nH]1: Clc1c[nH]nn1; -6; -6